Bonds broken and formed (calculated, gas phase, 298.15 K, bond dissociation enthalpies in kJ/mol, machine-learned potential, ±2 kJ/mol):

C#Cc1cscc1C1CC1 + CCl -> C#CC + Clc1cscc1C1CC1: ΔH 7.3 kJ/mol
  broken: C-C in C#Cc1cscc1C1CC1 594.9, C-Cl in CCl 349.7
  formed: C-C in C#CC 528.0, C-Cl in Clc1cscc1C1CC1 409.3